# Bond dissociation enthalpies of CC(CC#N)C(=O)OO, calculated (isolated molecules, 298.15 K, some bonds left out, ±0.02 eV)

{"bond": "C-C", "radicals_formed": "[CH2]C(C)C(=O)OO + [C]#N", "bond_dissociation_enthalpy_ev": 5.217}
{"bond": "C-H", "radicals_formed": "[CH2]C(CC#N)C(=O)OO + hydrogen atom, [H]", "bond_dissociation_enthalpy_ev": 4.475}
{"bond": "O-H", "radicals_formed": "CC(CC#N)C(=O)O[O] + hydrogen atom, [H]", "bond_dissociation_enthalpy_ev": 4.234}
{"bond": "C-H", "radicals_formed": "CC([CH]C#N)C(=O)OO + hydrogen atom, [H]", "bond_dissociation_enthalpy_ev": 4.085}
{"bond": "C-H", "radicals_formed": "C[C](CC#N)C(=O)OO + hydrogen atom, [H]", "bond_dissociation_enthalpy_ev": 3.995}
{"bond": "C-C", "radicals_formed": "methyl radical, [CH3] + N#CC[CH]C(=O)OO", "bond_dissociation_enthalpy_ev": 3.725}
{"bond": "C-O", "radicals_formed": "CC([C]=O)CC#N + [O]O", "bond_dissociation_enthalpy_ev": 3.557}
{"bond": "C-C", "radicals_formed": "C[CH]C(=O)OO + [CH2]C#N", "bond_dissociation_enthalpy_ev": 3.231}
{"bond": "O-O", "radicals_formed": "CC(CC#N)C([O])=O + hydroxyl radical, [OH]", "bond_dissociation_enthalpy_ev": 2.009}